# Reaction thermochemistry, computed (gas phase, 298.15 K, ±0.016 to 0.03 eV)

{"reaction": "C#CCC(O)CCC=C + hydrogen bromide, Br -> C#CCC(O)CCCCBr", "type": "addition of hydrogen bromide to the C=C bond", "delta_h_ev": -0.712, "gibbs_energy_of_reaction_ev": -0.243}
{"reaction": "C#CCC(O)CCC=C -> C#CCC(=O)CCC=C + hydrogen, [H][H]", "type": "loss of hydrogen from the alcohol", "delta_h_ev": 0.714, "gibbs_energy_of_reaction_ev": 0.326}
{"reaction": "C#CCC(O)CCC=C + hydrogen, [H][H] -> C=CCCC(O)CC=C", "type": "hydrogenation of the C#C bond to C=C", "delta_h_ev": -1.660, "gibbs_energy_of_reaction_ev": -1.261}
{"reaction": "C#CCC(O)CCC=C + hydrogen bromide, Br -> C#CCC(O)CCC(C)Br", "type": "addition of hydrogen bromide to the C=C bond", "delta_h_ev": -0.878, "gibbs_energy_of_reaction_ev": -0.398}
{"reaction": "C#CCC(O)CCC=C + water, O -> C#CCC(O)CCC(C)O", "type": "addition of water to the C=C bond", "delta_h_ev": -0.550, "gibbs_energy_of_reaction_ev": -0.062}
{"reaction": "C#CCC(O)CCC=C + water, O -> C#CCC(O)CCCCO", "type": "addition of water to the C=C bond", "delta_h_ev": -0.330, "gibbs_energy_of_reaction_ev": 0.146}
{"reaction": "C#CCC(O)CCC=C -> C#CC=CCCC=C + water, O", "type": "loss of water", "delta_h_ev": 0.425, "gibbs_energy_of_reaction_ev": -0.075}
{"reaction": "C#CCC(O)CCC=C -> C#CCC=CCC=C + water, O", "type": "loss of water", "delta_h_ev": 0.541, "gibbs_energy_of_reaction_ev": 0.039}
{"reaction": "CC(=O)OCC=CN[N+](=O)[O-] + hydrogen bromide, Br -> CC(=O)OCC(Br)CN[N+](=O)[O-]", "type": "addition of hydrogen bromide to the C=C bond", "delta_h_ev": -0.569, "gibbs_energy_of_reaction_ev": -0.113}
{"reaction": "CC(=O)OCC=CN[N+](=O)[O-] + water, O -> CC(=O)OCC(O)CN[N+](=O)[O-]", "type": "addition of water to the C=C bond", "delta_h_ev": -0.355, "gibbs_energy_of_reaction_ev": 0.139}
{"reaction": "CC(=O)OCC=CN[N+](=O)[O-] + methane, C -> CC=CN[N+](=O)[O-] + methyl acetate, COC(C)=O", "type": "exchange of groups with methane", "delta_h_ev": 0.350, "gibbs_energy_of_reaction_ev": 0.186}
{"reaction": "CC(=O)OCC=CN[N+](=O)[O-] + hydrogen bromide, Br -> CC(=O)OCCC(Br)N[N+](=O)[O-]", "type": "addition of hydrogen bromide to the C=C bond", "delta_h_ev": -0.611, "gibbs_energy_of_reaction_ev": -0.145}
{"reaction": "CC(=O)OCC=CN[N+](=O)[O-] + chlorine, ClCl -> O=C(CCl)OCC=CN[N+](=O)[O-] + hydrogen chloride, Cl", "type": "chlorination of a saturated carbon", "delta_h_ev": -0.810, "gibbs_energy_of_reaction_ev": -0.811}
{"reaction": "CC(=O)OCC=CN[N+](=O)[O-] + chlorine, ClCl -> CC(=O)OC(Cl)C=CN[N+](=O)[O-] + hydrogen chloride, Cl", "type": "chlorination of a saturated carbon", "delta_h_ev": -1.181, "gibbs_energy_of_reaction_ev": -1.159}
{"reaction": "CC(=O)OCC=CN[N+](=O)[O-] + hydrogen, [H][H] -> CC(=O)OCCCN[N+](=O)[O-]", "type": "hydrogenation of the C=C bond", "delta_h_ev": -1.222, "gibbs_energy_of_reaction_ev": -0.839}
{"reaction": "CC(=O)OCC=CN[N+](=O)[O-] + bromine, BrBr -> CC(=O)OCC(Br)C(Br)N[N+](=O)[O-]", "type": "addition of bromine to the C=C bond", "delta_h_ev": -0.837, "gibbs_energy_of_reaction_ev": -0.346}
{"reaction": "ON=CBr + hydrogen, [H][H] -> ONCBr", "type": "hydrogenation of the C=N bond", "delta_h_ev": -0.819, "gibbs_energy_of_reaction_ev": -0.443}
{"reaction": "ON=CBr + hydrogen chloride, Cl -> ON=CCl + hydrogen bromide, Br", "type": "exchange of bromine for chlorine", "delta_h_ev": 0.056, "gibbs_energy_of_reaction_ev": 0.056}
{"reaction": "CC1CCN(C=O)CC1 + chlorine, ClCl -> CC1(Cl)CCN(C=O)CC1 + hydrogen chloride, Cl", "type": "chlorination of a saturated carbon", "delta_h_ev": -1.452, "gibbs_energy_of_reaction_ev": -1.407}
{"reaction": "CC1CCN(C=O)CC1 + chlorine, ClCl -> CC1CCN(C=O)C(Cl)C1 + hydrogen chloride, Cl", "type": "chlorination of a saturated carbon", "delta_h_ev": -1.409, "gibbs_energy_of_reaction_ev": -1.384}
{"reaction": "CC1CCN(C=O)CC1 + hydrogen peroxide, OO -> CC1CCN(C(=O)O)CC1 + water, O", "type": "oxidation of the C(=O)-H group with hydrogen peroxide", "delta_h_ev": -3.553, "gibbs_energy_of_reaction_ev": -3.492}